Conformers (calculated, gas phase, atoms numbered as in the SMILES, hydrogens last, ±0.1 kcal/mol):

**O/N=C/N1CCC[C@@H]2CS[C@@H](/N=C/c3cnc4snnc4n3)C[C@@H]21**

| conformer | shape | energy above the lowest (kcal/mol) |
| --- | --- | --- |
| 1 | H25-O1-N2-C3 179°; N2-C3-N4-C5 155°; S10-C11-N12-C13 -117°; N12-C13-C14-C15 2°; C7 on C8 axial; N12 on C11 axial; N4 on C24 equatorial | 0.00 |
| 2 | H25-O1-N2-C3 180°; N2-C3-N4-C5 -6°; S10-C11-N12-C13 -112°; N12-C13-C14-C15 -2°; C7 on C8 axial; N12 on C11 axial; N4 on C24 equatorial | 0.33 |
| 3 | H25-O1-N2-C3 -178°; N2-C3-N4-C5 -6°; S10-C11-N12-C13 -115°; N12-C13-C14-C15 -3°; C7 on C8 axial; N12 on C11 axial; N4 on C24 equatorial | 0.34 |

**O/N=C/N1CCC[C@@H]2CS[C@H](/N=C\c3cnc4snnc4n3)C[C@@H]21**

| conformer | shape | energy above the lowest (kcal/mol) |
| --- | --- | --- |
| 1 | H25-O1-N2-C3 178°; N2-C3-N4-C5 -6°; S10-C11-N12-C13 161°; N12-C13-C14-C15 -179°; C7 on C8 axial; N12 on C11 equatorial; N4 on C24 equatorial | 0.00 |
| 2 | H25-O1-N2-C3 178°; N2-C3-N4-C5 155°; S10-C11-N12-C13 74°; N12-C13-C14-C15 -160°; C7 on C8 axial; N12 on C11 equatorial; N4 on C24 equatorial | 0.81 |
| 3 | H25-O1-N2-C3 156°; N2-C3-N4-C5 177°; S10-C11-N12-C13 161°; N12-C13-C14-C15 119°; C7 on C8 axial; N12 on C11 equatorial; N4 on C24 equatorial; hydrogen bond O1-H···N16 2.20 Å | 4.03 |
| 4 | H25-O1-N2-C3 178°; N2-C3-N4-C5 154°; S10-C11-N12-C13 -29°; N12-C13-C14-C15 -65°; C7 on C8 axial; N12 on C11 equatorial; N4 on C24 equatorial | 4.11 |
| 5 | H25-O1-N2-C3 -176°; N2-C3-N4-C5 -5°; S10-C11-N12-C13 138°; N12-C13-C14-C15 -158° | 4.35 |

**O/N=C\N1CCC[C@@H]2CS[C@@H](/N=C/c3cnc4snnc4n3)C[C@@H]21**

| conformer | shape | energy above the lowest (kcal/mol) |
| --- | --- | --- |
| 1 | H25-O1-N2-C3 179°; N2-C3-N4-C5 -99°; S10-C11-N12-C13 -115°; N12-C13-C14-C15 -2°; C7 on C8 equatorial; N12 on C11 equatorial; N4 on C24 axial | 0.00 |
| 2 | H25-O1-N2-C3 180°; N2-C3-N4-C5 -99°; S10-C11-N12-C13 3°; N12-C13-C14-C15 1°; C7 on C8 equatorial; N12 on C11 equatorial; N4 on C24 axial | 0.26 |
| 3 | H25-O1-N2-C3 -179°; N2-C3-N4-C5 167°; S10-C11-N12-C13 -105°; N12-C13-C14-C15 -2° | 1.34 |
| 4 | H25-O1-N2-C3 -179°; N2-C3-N4-C5 166°; S10-C11-N12-C13 13°; N12-C13-C14-C15 1° | 1.68 |
| 5 | H25-O1-N2-C3 177°; N2-C3-N4-C5 63°; S10-C11-N12-C13 0°; N12-C13-C14-C15 -177°; C7 on C8 equatorial; N12 on C11 equatorial; N4 on C24 axial | 2.30 |

**O=COCCc1ccco1**

| conformer | shape | energy above the lowest (kcal/mol) |
| --- | --- | --- |
| 1 | O1-C2-O3-C4 0°; C2-O3-C4-C5 80°; O3-C4-C5-C6 174°; C4-C5-C6-C7 109° | 0.00 |
| 2 | O1-C2-O3-C4 -1°; C2-O3-C4-C5 -77°; O3-C4-C5-C6 -56°; C4-C5-C6-C7 116° | 0.02 |
| 3 | O1-C2-O3-C4 0°; C2-O3-C4-C5 179°; O3-C4-C5-C6 178°; C4-C5-C6-C7 112° | 0.36 |
| 4 | O1-C2-O3-C4 0°; C2-O3-C4-C5 -180°; O3-C4-C5-C6 68°; C4-C5-C6-C7 -60° | 1.28 |